Electron affinities of radicals, calculated (isolated molecules, 298.15 K, machine-learned potential, ±0.03 eV)

{"radical": "CN(CCc1ccccc1)C(=O)CC[NH]", "anion": "CN(CCc1ccccc1)C(=O)CC[NH-]", "electron_affinity_ev": 1.089}
{"radical": "CN(CCc1ccccc1)C(=O)[CH]CN", "anion": "CN(CCc1ccccc1)C(=O)[CH-]CN", "electron_affinity_ev": 1.769}
{"radical": "CN(CCc1ccccc1)C(=O)[CH]CO", "anion": "CN(CCc1ccccc1)C(=O)[CH-]CO", "electron_affinity_ev": 1.931}
{"radical": "CN(CCc1ccccc1)C(=O)CC[O]", "anion": "CN(CCc1ccccc1)C(=O)CC[O-]", "electron_affinity_ev": 2.568}